Bond lengths and angles, computed (isolated molecules, atoms numbered as in the SMILES, hydrogens last)

**OC[C@]1([C@@H](NO)c2cnco2)CC[C@@H](Oc2nn[nH]n2)C1**

bond: length (Å)
O1-C2: 1.412
C2-C3: 1.532
C3-C4: 1.546
C4-N5: 1.468
N5-O6: 1.433
C4-C7: 1.491
C7:C8: 1.353
C8:N9: 1.392
N9:C10: 1.287
C10:O11: 1.353
C3-C12: 1.546
C12-C13: 1.527
C13-C14: 1.519
C14-O15: 1.448
O15-C16: 1.324
C16:N17: 1.353
N17:N18: 1.309
N18:N19: 1.313
N19:N20: 1.332
C14-C21: 1.520
C21-C3: 1.553
O11:C7: 1.369
N20:C16: 1.326
O1-H22: 0.966
C2-H23: 1.091
C2-H24: 1.095
C4-H25: 1.096
N5-H26: 1.015
O6-H27: 0.960
C8-H28: 1.075
C10-H29: 1.075
C12-H30: 1.093
C12-H31: 1.089
C13-H32: 1.092
C13-H33: 1.088
C14-H34: 1.088
N19-H35: 1.005
C21-H36: 1.092
C21-H37: 1.088

angle: value (degrees)
O1-C2-C3: 114.6
C2-C3-C4: 112.3
C2-C3-C12: 110.3
C2-C3-C21: 108.1
C4-C3-C12: 111.0
C4-C3-C21: 110.2
C12-C3-C21: 104.7
C3-C4-N5: 109.5
C3-C4-C7: 113.7
N5-C4-C7: 107.5
C4-N5-O6: 107.7
C4-C7-C8: 134.6
C4-C7-O11: 117.9
C8-C7-O11: 107.5

**OC[C@]1([C@](O)(/C=N\O)c2ccc(O)cn2)CCSC1**

bond: length (Å)
O1-C2: 1.427
C2-C3: 1.535
C3-C4: 1.558
C4-O5: 1.421
C4-C6: 1.523
C6=N7: 1.274
N7-O8: 1.419
C4-C9: 1.527
C9:C10: 1.394
C10:C11: 1.385
C11:C12: 1.388
C12-O13: 1.361
C12:C14: 1.390
C14:N15: 1.332
C3-C16: 1.532
C16-C17: 1.521
C17-S18: 1.823
S18-C19: 1.824
C19-C3: 1.536
N15:C9: 1.334
O1-H20: 0.958
C2-H21: 1.093
C2-H22: 1.091
O5-H23: 0.965
C6-H24: 1.079
O8-H25: 0.959
C10-H26: 1.079
C11-H27: 1.080
O13-H28: 0.960
C14-H29: 1.085
C16-H30: 1.088
C16-H31: 1.088
C17-H32: 1.087
C17-H33: 1.088
C19-H34: 1.087
C19-H35: 1.088

angle: value (degrees)
O1-C2-C3: 110.3
C2-C3-C4: 110.5
C2-C3-C16: 110.7
C2-C3-C19: 106.6
C4-C3-C16: 113.9
C4-C3-C19: 109.8
C16-C3-C19: 104.9
C3-C4-O5: 104.8
C3-C4-C6: 110.9
C3-C4-C9: 112.6
O5-C4-C6: 110.5
O5-C4-C9: 110.3
C6-C4-C9: 107.8
C4-C6-N7: 126.4

**OC[C@]1([C@@](O)(/C=N\O)c2ccc(O)cn2)CCSC1**

bond: length (Å)
O1-C2: 1.408
C2-C3: 1.544
C3-C4: 1.562
C4-O5: 1.422
C4-C6: 1.518
C6=N7: 1.277
N7-O8: 1.393
C4-C9: 1.528
C9:C10: 1.394
C10:C11: 1.383
C11:C12: 1.390
C12-O13: 1.359
C12:C14: 1.388
C14:N15: 1.333
C3-C16: 1.531
C16-C17: 1.519
C17-S18: 1.823
S18-C19: 1.825
C19-C3: 1.535
N15:C9: 1.329
O1-H20: 0.964
C2-H21: 1.096
C2-H22: 1.090
O5-H23: 0.972
C6-H24: 1.082
O8-H25: 0.960
C10-H26: 1.080
C11-H27: 1.080
O13-H28: 0.960
C14-H29: 1.085
C16-H30: 1.091
C16-H31: 1.088
C17-H32: 1.088
C17-H33: 1.087
C19-H34: 1.090
C19-H35: 1.087

angle: value (degrees)
O1-C2-C3: 114.5
C2-C3-C4: 109.2
C2-C3-C16: 110.1
C2-C3-C19: 107.4
C4-C3-C16: 111.8
C4-C3-C19: 113.2
C16-C3-C19: 105.0
C3-C4-O5: 107.6
C3-C4-C6: 110.2
C3-C4-C9: 112.3
O5-C4-C6: 108.1
O5-C4-C9: 108.5
C6-C4-C9: 110.1
C4-C6-N7: 127.3

**OC[C@]1(Cc2cnc3c(c2)SCCC3)NC[C@H]2CCCC[C@H]2S1**

bond: length (Å)
O1-C2: 1.412
C2-C3: 1.532
C3-C4: 1.541
C4-C5: 1.502
C5:C6: 1.397
C6:N7: 1.329
N7:C8: 1.340
C8:C9: 1.399
C9:C10: 1.397
C9-S11: 1.760
S11-C12: 1.806
C12-C13: 1.518
C13-C14: 1.521
C3-N15: 1.447
N15-C16: 1.461
C16-C17: 1.526
C17-C18: 1.526
C18-C19: 1.526
C19-C20: 1.525
C20-C21: 1.526
C21-C22: 1.529
C22-S23: 1.823
S23-C3: 1.843
C10:C5: 1.387
C22-C17: 1.529
C14-C8: 1.505
O1-H24: 0.966
C2-H25: 1.089
C2-H26: 1.094
C4-H27: 1.091
C4-H28: 1.092
C6-H29: 1.083
C10-H30: 1.084
C12-H31: 1.089
C12-H32: 1.090
C13-H33: 1.091
C13-H34: 1.091
C14-H35: 1.089
C14-H36: 1.094
N15-H37: 1.012
C16-H38: 1.093
C16-H39: 1.091
C17-H40: 1.098
C18-H41: 1.093
C18-H42: 1.094
C19-H43: 1.091
C19-H44: 1.095
C20-H45: 1.091
C20-H46: 1.092
C21-H47: 1.092
C21-H48: 1.095
C22-H49: 1.092

angle: value (degrees)
O1-C2-C3: 111.2
C2-C3-C4: 109.0
C2-C3-N15: 108.3
C2-C3-S23: 108.6
C4-C3-N15: 109.3
C4-C3-S23: 106.3
N15-C3-S23: 115.1
C3-C4-C5: 114.5
C4-C5-C6: 121.8
C4-C5-C10: 121.4
C6-C5-C10: 116.7
C5-C6-N7: 123.8
C6-N7-C8: 119.3
N7-C8-C9: 121.4

**OC[C@]1(Cc2cnc3c(c2)SCCC3)NC[C@H]2CCCC[C@@H]2S1**

bond: length (Å)
O1-C2: 1.410
C2-C3: 1.531
C3-C4: 1.537
C4-C5: 1.501
C5:C6: 1.397
C6:N7: 1.329
N7:C8: 1.340
C8:C9: 1.399
C9:C10: 1.396
C9-S11: 1.761
S11-C12: 1.805
C12-C13: 1.519
C13-C14: 1.521
C3-N15: 1.433
N15-C16: 1.462
C16-C17: 1.541
C17-C18: 1.529
C18-C19: 1.523
C19-C20: 1.524
C20-C21: 1.525
C21-C22: 1.526
C22-S23: 1.818
S23-C3: 1.872
C10:C5: 1.387
C22-C17: 1.523
C14-C8: 1.506
O1-H24: 0.964
C2-H25: 1.090
C2-H26: 1.092
C4-H27: 1.090
C4-H28: 1.092
C6-H29: 1.082
C10-H30: 1.084
C12-H31: 1.090
C12-H32: 1.089
C13-H33: 1.091
C13-H34: 1.091
C14-H35: 1.089
C14-H36: 1.094
N15-H37: 1.011
C16-H38: 1.091
C16-H39: 1.091
C17-H40: 1.096
C18-H41: 1.095
C18-H42: 1.093
C19-H43: 1.091
C19-H44: 1.094
C20-H45: 1.091
C20-H46: 1.094
C21-H47: 1.091
C21-H48: 1.094
C22-H49: 1.095

angle: value (degrees)
O1-C2-C3: 112.4
C2-C3-C4: 109.0
C2-C3-N15: 109.7
C2-C3-S23: 107.7
C4-C3-N15: 109.8
C4-C3-S23: 107.6
N15-C3-S23: 112.9
C3-C4-C5: 114.5
C4-C5-C6: 121.8
C4-C5-C10: 121.4
C6-C5-C10: 116.8
C5-C6-N7: 123.8
C6-N7-C8: 119.3
N7-C8-C9: 121.4

**OC[C@]1(Cc2cnc3c(c2)SCCC3)NC[C@@H]2CCCC[C@@H]2S1**

bond: length (Å)
O1-C2: 1.410
C2-C3: 1.528
C3-C4: 1.546
C4-C5: 1.507
C5:C6: 1.394
C6:N7: 1.331
N7:C8: 1.337
C8:C9: 1.403
C9:C10: 1.394
C9-S11: 1.760
S11-C12: 1.805
C12-C13: 1.518
C13-C14: 1.521
C3-N15: 1.452
N15-C16: 1.458
C16-C17: 1.542
C17-C18: 1.527
C18-C19: 1.523
C19-C20: 1.524
C20-C21: 1.523
C21-C22: 1.526
C22-S23: 1.816
S23-C3: 1.865
C10:C5: 1.388
C22-C17: 1.532
C14-C8: 1.506
O1-H24: 0.965
C2-H25: 1.090
C2-H26: 1.094
C4-H27: 1.090
C4-H28: 1.092
C6-H29: 1.086
C10-H30: 1.082
C12-H31: 1.090
C12-H32: 1.089
C13-H33: 1.091
C13-H34: 1.091
C14-H35: 1.089
C14-H36: 1.094
N15-H37: 1.011
C16-H38: 1.090
C16-H39: 1.090
C17-H40: 1.097
C18-H41: 1.093
C18-H42: 1.094
C19-H43: 1.091
C19-H44: 1.095
C20-H45: 1.091
C20-H46: 1.093
C21-H47: 1.095
C21-H48: 1.091
C22-H49: 1.094

angle: value (degrees)
O1-C2-C3: 111.4
C2-C3-C4: 112.9
C2-C3-N15: 108.3
C2-C3-S23: 104.7
C4-C3-N15: 110.3
C4-C3-S23: 107.6
N15-C3-S23: 113.1
C3-C4-C5: 117.2
C4-C5-C6: 119.9
C4-C5-C10: 123.4
C6-C5-C10: 116.7
C5-C6-N7: 124.3
C6-N7-C8: 118.9
N7-C8-C9: 121.3